Heats of reaction (computed, gas phase, 298.15 K, ±4 kJ/mol)

reaction: type, ΔH (kJ/mol), Gibbs energy of reaction (kJ/mol)
CC(=O)c1cc(Cl)cc(S(=O)(=O)NCF)c1 + Cl -> CC(=O)c1cccc(S(=O)(=O)NCF)c1 + ClCl: reverse of the chlorination of the aromatic ring, 115, 113
CS(=O)(=O)C1Cc2conc2CC1Cl + Cl -> CS(=O)(=O)C1CCc2nocc2C1 + ClCl: reverse of the chlorination of a saturated carbon, 121, 116
CCSC(Br)(CCc1ccccc1C(F)(F)F)C(Br)c1cnnn1C -> CCSC(=Cc1cnnn1C)CCc1ccccc1C(F)(F)F + BrBr: reverse of the addition of bromine to the C=C bond, 76, 28
C[SiH2]c1ccc(N)c([N+](=O)[O-])c1 + O -> C[SiH2]c1ccc(N)cc1 + O[N+](=O)[O-]: reverse of the nitration of the aromatic ring with nitric acid, 135, 129